# Computed bond lengths and angles (gas phase, atoms numbered as in the SMILES, hydrogens last)

## NC(=O)/C=C/C=C/C=C\c1cccs1

bond	length (Å)
N1-C2	1.363
C2=O3	1.218
C2-C4	1.483
C4=C5	1.343
C5-C6	1.441
C6=C7	1.351
C7-C8	1.442
C8=C9	1.351
C9-C10	1.455
C10:C11	1.376
C11:C12	1.418
C12:C13	1.367
C13:S14	1.708
S14:C10	1.726

angle	value (degrees)
N1-C2-O3	122.0
N1-C2-C4	114.7
O3-C2-C4	123.3
C2-C4-C5	120.1
C4-C5-C6	124.4
C5-C6-C7	122.6
C6-C7-C8	123.2
C7-C8-C9	126.4
C8-C9-C10	126.8
C9-C10-C11	130.6
C9-C10-S14	119.1
C11-C10-S14	110.2
C10-C11-C12	113.1
C11-C12-C13	112.5

## NC(=O)/C=C/C=C/C=C/c1ccncc1

bond	length (Å)
N1-C2	1.363
C2=O3	1.218
C2-C4	1.484
C4=C5	1.342
C5-C6	1.441
C6=C7	1.350
C7-C8	1.441
C8=C9	1.347
C9-C10	1.460
C10:C11	1.396
C11:C12	1.389
C12:N13	1.334
N13:C14	1.338
C14:C15	1.386
C15:C10	1.398

angle	value (degrees)
N1-C2-O3	122.1
N1-C2-C4	114.6
O3-C2-C4	123.2
C2-C4-C5	120.2
C4-C5-C6	124.1
C5-C6-C7	122.8
C6-C7-C8	123.7
C7-C8-C9	122.8
C8-C9-C10	126.2
C9-C10-C11	119.5
C9-C10-C15	123.9
C11-C10-C15	116.6
C10-C11-C12	119.7
C11-C12-N13	123.8

## NC(=O)/C=C/C=C/C=C\c1ccncc1

bond	length (Å)
N1-C2	1.363
C2=O3	1.217
C2-C4	1.484
C4=C5	1.342
C5-C6	1.442
C6=C7	1.350
C7-C8	1.445
C8=C9	1.348
C9-C10	1.468
C10:C11	1.396
C11:C12	1.387
C12:N13	1.336
N13:C14	1.335
C14:C15	1.389
C15:C10	1.396

angle	value (degrees)
N1-C2-O3	122.1
N1-C2-C4	114.6
O3-C2-C4	123.2
C2-C4-C5	120.2
C4-C5-C6	124.0
C5-C6-C7	122.8
C6-C7-C8	122.7
C7-C8-C9	126.8
C8-C9-C10	127.0
C9-C10-C11	119.8
C9-C10-C15	123.4
C11-C10-C15	116.8
C10-C11-C12	119.5
C11-C12-N13	123.9

## NC(=O)/C=C/C=C\C=C\c1ccncc1

bond	length (Å)
N1-C2	1.362
C2=O3	1.218
C2-C4	1.484
C4=C5	1.342
C5-C6	1.443
C6=C7	1.353
C7-C8	1.444
C8=C9	1.347
C9-C10	1.461
C10:C11	1.398
C11:C12	1.386
C12:N13	1.338
N13:C14	1.334
C14:C15	1.389
C15:C10	1.395

angle	value (degrees)
N1-C2-O3	122.2
N1-C2-C4	114.7
O3-C2-C4	123.1
C2-C4-C5	119.9
C4-C5-C6	123.6
C5-C6-C7	125.3
C6-C7-C8	126.0
C7-C8-C9	122.1
C8-C9-C10	126.1
C9-C10-C11	123.8
C9-C10-C15	119.5
C11-C10-C15	116.6
C10-C11-C12	119.3
C11-C12-N13	124.2